Computed positions (Å), relaxed molecules. Atoms in the order of the SMILES, hydrogens last

{"atoms": ["N", "C", "C", "C", "C", "C", "C", "C", "C", "O", "C", "O", "O", "C", "C", "H", "H", "H", "H", "H", "H", "H", "H", "H", "H", "H"],
 "positions": [[-1.112, -0.466, -5.734], [-1.027, -0.449, -4.579], [-0.916, -0.432, -3.149], [-1.246, 0.722, -2.437], [-1.132, 0.733, -1.054], [-0.693, -0.399, -0.366], [-0.529, -0.372, 1.127], [0.916, -0.015, 1.535], [1.337, 1.37, 1.055], [0.439, 2.381, 1.466], [1.028, -0.096, 3.037], [1.084, 0.852, 3.783], [1.032, -1.364, 3.483], [-0.368, -1.547, -1.09], [-0.475, -1.571, -2.473], [-1.586, 1.598, -2.968], [-1.372, 1.629, -0.498], [-0.78, -1.347, 1.546], [-1.203, 0.367, 1.559], [1.592, -0.763, 1.112], [1.345, 1.384, -0.034], [2.351, 1.582, 1.402], [0.501, 2.417, 2.425], [1.075, -1.318, 4.447], [-0.032, -2.432, -0.566], [-0.226, -2.462, -3.03]]}

Bonds of each atom but hydrogen, with their lengths:
N1: C2 1.158
C2: N1 1.158, C3 1.434
C3: C2 1.434, C4 1.396, C15 1.396
C4: C3 1.396, C5 1.388, H16 1.079
C5: C4 1.388, C6 1.396, H17 1.081
C6: C5 1.396, C7 1.502, C14 1.396
C7: C6 1.502, C8 1.543, H18 1.090, H19 1.090
C8: C7 1.543, C9 1.525, C11 1.508, H20 1.093
C9: C8 1.525, O10 1.413, H21 1.089, H22 1.092
O10: C9 1.413, H23 0.962
C11: C8 1.508, O12 1.208, O13 1.344
O12: C11 1.208
O13: C11 1.344, H24 0.966
C14: C6 1.396, C15 1.387, H25 1.082
C15: C3 1.396, C14 1.387, H26 1.080

Double bond: C11=O12
Triple bond: N1#C2
Aromatic bonds: C3:C4, C3:C15, C4:C5, C5:C6, C6:C14, C14:C15

SMILES: N#Cc1ccc(C[C@@H](CO)C(=O)O)cc1


{"atoms": ["C", "C", "C", "C", "S", "C", "C", "C", "C", "C", "C", "C", "C", "C", "H", "H", "H", "H", "H", "H", "H", "H", "H", "H", "H", "H", "H", "H", "H", "H"],
 "positions": [[-0.443, 3.765, -0.575], [0.781, 3.777, -0.047], [1.958, 3.091, -0.655], [3.148, 4.028, -0.813], [2.509, 1.713, 0.414], [1.112, 0.671, 0.328], [1.204, -0.666, 0.38], [0.07, -1.593, 0.403], [-1.253, -1.178, 0.601], [-2.294, -2.092, 0.575], [-2.061, -3.454, 0.363], [-3.201, -4.43, 0.317], [-0.745, -3.869, 0.187], [0.302, -2.954, 0.206], [-1.267, 4.276, -0.098], [-0.648, 3.247, -1.504], [0.967, 4.294, 0.888], [1.683, 2.664, -1.62], [3.454, 4.422, 0.156], [3.996, 3.508, -1.256], [2.874, 4.866, -1.452], [0.155, 1.178, 0.28], [2.19, -1.119, 0.39], [-1.471, -0.136, 0.794], [-3.308, -1.747, 0.734], [-2.85, -5.45, 0.455], [-3.934, -4.214, 1.094], [-3.716, -4.381, -0.643], [-0.533, -4.919, 0.034], [1.319, -3.3, 0.063]]}

Bonds of each atom but hydrogen, with their lengths:
C1: C2 1.333, H15 1.081, H16 1.083
C2: C1 1.333, C3 1.492, H17 1.084
C3: C2 1.492, C4 1.523, S5 1.829, H18 1.090
C4: C3 1.523, H19 1.090, H20 1.089, H21 1.089
S5: C3 1.829, C6 1.745
C6: S5 1.745, C7 1.341, H22 1.084
C7: C6 1.341, C8 1.465, H23 1.085
C8: C7 1.465, C9 1.401, C14 1.395
C9: C8 1.401, C10 1.386, H24 1.082
C10: C9 1.386, C11 1.398, H25 1.083
C11: C10 1.398, C12 1.501, C13 1.391
C12: C11 1.501, H26 1.087, H27 1.090, H28 1.091
C13: C11 1.391, C14 1.391, H29 1.082
C14: C8 1.395, C13 1.391, H30 1.084

Double bonds: C1=C2, C6=C7
Aromatic bonds: C8:C9, C8:C14, C9:C10, C10:C11, C11:C13, C13:C14

SMILES: C=C[C@@H](C)S/C=C/c1ccc(C)cc1


{"atoms": ["O", "C", "C", "C", "O", "C", "F", "F", "C", "C", "C", "C", "O", "H", "H", "H", "H", "H", "H"],
 "positions": [[1.089, 0.13, -1.34], [0.475, 0.113, -0.29], [0.549, -1.067, 0.658], [1.406, -2.162, 0.072], [2.426, -2.548, 0.582], [0.945, -2.786, -1.253], [1.163, -4.113, -1.223], [-0.391, -2.587, -1.408], [-0.355, 1.243, 0.113], [-0.619, 2.433, -0.496], [-1.502, 3.134, 0.371], [-1.708, 2.318, 1.439], [-1.019, 1.161, 1.304], [0.979, -0.754, 1.608], [-0.461, -1.434, 0.847], [1.464, -2.348, -2.101], [-0.222, 2.746, -1.445], [-1.931, 4.108, 0.223], [-2.291, 2.415, 2.335]]}

Bonds of each atom but hydrogen, with their lengths:
O1: C2 1.216
C2: O1 1.216, C3 1.515, C9 1.459
C3: C2 1.515, C4 1.509, H14 1.089, H15 1.091
C4: C3 1.509, O5 1.204, C6 1.535
O5: C4 1.204
C6: C4 1.535, F7 1.345, F8 1.360, H16 1.086
F7: C6 1.345
F8: C6 1.360
C9: C2 1.459, C10 1.363, O13 1.366
C10: C9 1.363, C11 1.422, H17 1.075
C11: C10 1.422, C12 1.360, H18 1.075
C12: C11 1.360, O13 1.353, H19 1.073
O13: C9 1.366, C12 1.353

Double bonds: O1=C2, C4=O5
Aromatic bonds: C9:C10, C9:O13, C10:C11, C11:C12, C12:O13

SMILES: O=C(CC(=O)C(F)F)c1ccco1


{"atoms": ["C", "C", "C", "C", "C", "C", "C", "C", "F", "C", "C", "H", "H", "H", "H", "H", "H", "H", "H", "H", "H", "H", "H", "H"],
 "positions": [[-2.562, 0.029, 0.323], [-1.611, 1.217, 0.361], [-0.414, 1.066, -0.581], [0.435, 2.336, -0.585], [0.423, -0.146, -0.242], [0.589, -1.181, -1.159], [1.364, -2.299, -0.862], [1.972, -2.367, 0.375], [2.723, -3.441, 0.677], [1.832, -1.364, 1.318], [1.055, -0.257, 0.999], [-2.056, -0.888, 0.623], [-2.95, -0.122, -0.686], [-3.409, 0.181, 0.989], [-2.147, 2.129, 0.089], [-1.246, 1.367, 1.38], [-0.806, 0.914, -1.591], [1.277, 2.243, -1.269], [-0.163, 3.197, -0.885], [0.831, 2.536, 0.411], [0.104, -1.117, -2.124], [1.495, -3.105, -1.57], [2.323, -1.456, 2.276], [0.943, 0.53, 1.732]]}

Bonds of each atom but hydrogen, with their lengths:
C1: C2 1.522, H12 1.089, H13 1.092, H14 1.088
C2: C1 1.522, C3 1.531, H15 1.092, H16 1.093
C3: C2 1.531, C4 1.528, C5 1.511, H17 1.094
C4: C3 1.528, H18 1.089, H19 1.090, H20 1.090
C5: C3 1.511, C6 1.393, C11 1.397
C6: C5 1.393, C7 1.392, H21 1.082
C7: C6 1.392, C8 1.380, H22 1.081
C8: C7 1.380, F9 1.345, C10 1.384
F9: C8 1.345
C10: C8 1.384, C11 1.390, H23 1.080
C11: C5 1.397, C10 1.390, H24 1.081

Aromatic bonds: C5:C6, C5:C11, C6:C7, C7:C8, C8:C10, C10:C11

SMILES: CC[C@@H](C)c1ccc(F)cc1


{"atoms": ["C", "C", "O", "O", "C", "C", "C", "C", "C", "C", "C", "C", "O", "C", "C", "H", "H", "H", "H", "H", "H", "H", "H", "H", "H", "H", "H", "H", "H", "H", "H"],
 "positions": [[1.425, 2.268, 3.235], [1.093, 2.66, 1.826], [1.573, 3.592, 1.233], [0.184, 1.821, 1.299], [-0.199, 2.074, -0.075], [0.836, 1.476, -1.015], [0.891, -0.045, -0.912], [-0.484, -0.662, -1.148], [-0.431, -2.146, -1.066], [0.537, -3.038, -0.732], [-0.055, -4.34, -0.831], [-1.336, -4.138, -1.216], [-1.587, -2.809, -1.364], [-1.501, -0.085, -0.156], [-1.562, 1.435, -0.26], [1.966, 1.323, 3.225], [2.042, 3.036, 3.687], [0.514, 2.122, 3.81], [-0.248, 3.153, -0.21], [0.565, 1.766, -2.033], [1.81, 1.918, -0.806], [1.24, -0.33, 0.084], [1.61, -0.439, -1.63], [-0.813, -0.394, -2.161], [1.548, -2.802, -0.455], [0.411, -5.291, -0.642], [-2.159, -4.797, -1.422], [-2.484, -0.515, -0.343], [-1.205, -0.375, 0.854], [-1.93, 1.721, -1.248], [-2.255, 1.843, 0.475]]}

Bonds of each atom but hydrogen, with their lengths:
C1: C2 1.500, H16 1.089, H17 1.084, H18 1.087
C2: C1 1.500, O3 1.204, O4 1.345
O3: C2 1.204
O4: C2 1.345, C5 1.449
C5: O4 1.449, C6 1.521, C15 1.517, H19 1.089
C6: C5 1.521, C7 1.525, H20 1.093, H21 1.090
C7: C6 1.525, C8 1.525, H22 1.093, H23 1.090
C8: C7 1.525, C9 1.487, C14 1.533, H24 1.098
C9: C8 1.487, C10 1.358, O13 1.366
C10: C9 1.358, C11 1.434, H25 1.074
C11: C10 1.434, C12 1.353, H26 1.076
C12: C11 1.353, O13 1.361, H27 1.074
O13: C9 1.366, C12 1.361
C14: C8 1.533, C15 1.525, H28 1.089, H29 1.092
C15: C5 1.517, C14 1.525, H30 1.092, H31 1.089

Double bond: C2=O3
Aromatic bonds: C9:C10, C9:O13, C10:C11, C11:C12, C12:O13

SMILES: CC(=O)O[C@H]1CC[C@@H](c2ccco2)CC1


{"atoms": ["C", "C", "C", "C", "C", "O", "C", "C", "C", "C", "O", "C", "H", "H", "H", "H", "H", "H", "H", "H", "H", "H"],
 "positions": [[1.335, 1.737, 0.477], [0.958, 1.587, -0.853], [0.118, 0.543, -1.227], [-0.322, 0.422, -2.639], [-1.737, 0.253, -2.987], [-0.83, -0.847, -3.055], [-0.325, -0.362, -0.264], [0.065, -0.225, 1.064], [-0.382, -1.224, 2.065], [0.575, -1.9, 2.947], [-0.265, -0.858, 3.44], [0.891, 0.836, 1.436], [1.976, 2.558, 0.766], [1.311, 2.286, -1.6], [0.32, 0.901, -3.37], [-2.103, 0.607, -3.942], [-2.459, 0.198, -2.182], [-0.963, -1.184, -0.566], [-1.3, -1.75, 1.824], [1.622, -1.639, 2.862], [0.35, -2.889, 3.328], [1.166, 0.95, 2.475]]}

Bonds of each atom but hydrogen, with their lengths:
C1: C2 1.391, C12 1.389, H13 1.081
C2: C1 1.391, C3 1.391, H14 1.082
C3: C2 1.391, C4 1.484, C7 1.394
C4: C3 1.484, C5 1.467, O6 1.429, H15 1.084
C5: C4 1.467, O6 1.427, H16 1.082, H17 1.083
O6: C4 1.429, C5 1.427
C7: C3 1.394, C8 1.391, H18 1.083
C8: C7 1.391, C9 1.483, C12 1.395
C9: C8 1.483, C10 1.467, O11 1.428, H19 1.085
C10: C9 1.467, O11 1.426, H20 1.082, H21 1.083
O11: C9 1.428, C10 1.426
C12: C1 1.389, C8 1.395, H22 1.081

Aromatic bonds: C1:C2, C1:C12, C2:C3, C3:C7, C7:C8, C8:C12

SMILES: c1cc([C@@H]2CO2)cc([C@H]2CO2)c1